Tautomers, calculated (gas phase, 298.15 K, ±0.02 eV)

tautomer A	tautomer B	ΔH (A to B) (eV)	ΔG (A to B) (eV)
CSc1nnn[nH]1	CSc1nn[nH]n1	-0.014	-0.006
CC(=O)NCNC(=O)C=CO	CC(=O)NCNC(=O)CC=O	0.142	0.097
CC(=O)NCNC(O)=CC=O	CC(=O)NCNC(=O)CC=O	-0.106	-0.157
CC(O)=NCN=C(O)C=CO	CC(=O)NCNC(=O)CC=O	-0.991	-1.073
C=C(O)NCN=C(O)C=CO	CC(=O)NCNC(=O)CC=O	-1.783	-1.854